## Enthalpies of homolysis (computed, gas phase, 298.15 K, some bonds left out, ±0.7 kcal/mol)

### CN(C)C1(NCC2CCCC(C(=O)O)(N(C)C)C2)CCCO1

bond: radicals formed, enthalpy of homolysis (kcal/mol)
C-N: [CH3] + C[N]C1(NCC2CCCC(C(=O)O)(N(C)C)C2)CCCO1, 79.3
C-N: C[N]C + CN(C)C1(C(=O)O)CCCC(CN[C]2CCCO2)C1, 78.1
C-N: CN(C)[C]1CCCO1 + CN(C)C1(C(=O)O)CCCC(C[NH])C1, 80.9
C-N: CN(C)C1([NH])CCCO1 + [CH2]C1CCCC(C(=O)O)(N(C)C)C1, 84.5
C-C: [CH2]NC1(N(C)C)CCCO1 + CN(C)C1(C(=O)O)C[CH]CCC1, 81.6
C-C: CN(C)[C]1CCCC(CNC2(N(C)C)CCCO2)C1 + O=[C]O, 83.0
C-O: CN(C)C1([C]=O)CCCC(CNC2(N(C)C)CCCO2)C1 + [OH], 107.1
C-N: CN(C)C1(NCC2CCC[C](C(=O)O)C2)CCCO1 + C[N]C, 67.4
C-N: C[N]C1(C(=O)O)CCCC(CNC2(N(C)C)CCCO2)C1 + [CH3], 77.5
C-H: [CH2]N(C)C1(NCC2CCCC(C(=O)O)(N(C)C)C2)CCCO1 + [H], 91.8
N-H: CN(C)C1([N]CC2CCCC(C(=O)O)(N(C)C)C2)CCCO1 + [H], 94.8
C-H: CN(C)C1(N[CH]C2CCCC(C(=O)O)(N(C)C)C2)CCCO1 + [H], 93.6
C-H: CN(C)C1(NC[C]2CCCC(C(=O)O)(N(C)C)C2)CCCO1 + [H], 96.6
C-H: CN(C)C1(NCC2[CH]CCC(C(=O)O)(N(C)C)C2)CCCO1 + [H], 99.6
C-H: CN(C)C1(NCC2C[CH]CC(C(=O)O)(N(C)C)C2)CCCO1 + [H], 98.8
C-H: CN(C)C1(NCC2CC[CH]C(C(=O)O)(N(C)C)C2)CCCO1 + [H], 98.2
C-H: [CH2]N(C)C1(C(=O)O)CCCC(CNC2(N(C)C)CCCO2)C1 + [H], 94.5
C-H: CN(C)C1(NCC2[CH]C(C(=O)O)(N(C)C)CCC2)CCCO1 + [H], 96.2
C-H: CN(C)C1(NCC2CCCC(C(=O)O)(N(C)C)C2)[CH]CCO1 + [H], 97.5
C-H: CN(C)C1(NCC2CCCC(C(=O)O)(N(C)C)C2)C[CH]CO1 + [H], 98.9
C-H: CN(C)C1(NCC2CCCC(C(=O)O)(N(C)C)C2)CC[CH]O1 + [H], 93.9

### CN(C)C1(OC(=O)c2nn[nH]n2)CCC1

C-N: [CH3] + C[N]C1(OC(=O)c2nn[nH]n2)CCC1, 79.8
C-N: C[N]C + O=C(O[C]1CCC1)c1nn[nH]n1, 84.6
C-O: CN(C)[C]1CCC1 + [O]C(=O)c1nn[nH]n1, 89.4
C-O: CN(C)C1([O])CCC1 + O=[C]c1nn[nH]n1, 96.4
C-C: CN(C)C1(O[C]=O)CCC1 + [c]1nn[nH]n1, 108.2
C-H: [CH2]N(C)C1(OC(=O)c2nn[nH]n2)CCC1 + [H], 94.9
N-H: CN(C)C1(OC(=O)C2=N[N]N=N2)CCC1 + [H], 113.7
C-H: CN(C)C1(OC(=O)c2nn[nH]n2)[CH]CC1 + [H], 100.4
C-H: CN(C)C1(OC(=O)c2nn[nH]n2)C[CH]C1 + [H], 100.9